Effects of one substituent (calculated, gas phase, 298.15 K, from a machine-learned potential, ±2 kJ/mol):

Bond dissociation enthalpy:

substituent: molecule | product | bond dissociation enthalpy (kJ/mol)
acetyl: CC(=O)CC(=O)C(=O)CCCl | CC(=O)C[C]=O + O=[C]CCCl | 315
H: CC(=O)C(=O)CCCl | C[C]=O + O=[C]CCCl | 309
cyano: N#CCC(=O)C(=O)CCCl | N#CC[C]=O + O=[C]CCCl | 312
carboxy: O=C(O)CC(=O)C(=O)CCCl | O=[C]CC(=O)O + O=[C]CCCl | 317
4-methoxyphenyl: COc1ccc(CC(=O)C(=O)CCCl)cc1 | COc1ccc(C[C]=O)cc1 + O=[C]CCCl | 314
dimethylphosphino: CP(C)CC(=O)C(=O)CCCl | CP(C)C[C]=O + O=[C]CCCl | 309
amino: NCC(=O)C(=O)CCCl | NC[C]=O + O=[C]CCCl | 305

substituent: molecule | product | bond dissociation enthalpy (kJ/mol)
H: CCCN=[N+]=[N-] | CC[CH]N=[N+]=[N-] + [H] | 381
ethyl: CCCCCN=[N+]=[N-] | CCCC[CH]N=[N+]=[N-] + [H] | 381
acetoxy: CC(=O)OCCCN=[N+]=[N-] | CC(=O)OCC[CH]N=[N+]=[N-] + [H] | 383
methoxy: COCCCN=[N+]=[N-] | COCC[CH]N=[N+]=[N-] + [H] | 385
cyclopropyl: [N-]=[N+]=NCCCC1CC1 | [N-]=[N+]=N[CH]CCC1CC1 + [H] | 381
phenyl: [N-]=[N+]=NCCCc1ccccc1 | [N-]=[N+]=N[CH]CCc1ccccc1 + [H] | 383
bromo: [N-]=[N+]=NCCCBr | [N-]=[N+]=N[CH]CCBr + [H] | 383
isopropyl: CC(C)CCCN=[N+]=[N-] | CC(C)CC[CH]N=[N+]=[N-] + [H] | 381

Proton affinity:

substituent: molecule | product | proton affinity (kJ/mol)
methoxy: COC(=O)C(=O)c1ccc(C)cc1 | COC(=[OH+])C(=O)c1ccc(C)cc1 | 846
2-furyl: Cc1ccc(C(=O)C(=O)c2ccco2)cc1 | Cc1ccc(C(=O)C(=[OH+])c2ccco2)cc1 | 875
fluoro: Cc1ccc(C(=O)C(=O)F)cc1 | Cc1ccc(C(=O)C(=[OH+])F)cc1 | 751
carbamoyl: Cc1ccc(C(=O)C(=O)C(N)=O)cc1 | Cc1ccc(C(=O)C(=[OH+])C(N)=O)cc1 | 796
H: Cc1ccc(C(=O)C=O)cc1 | Cc1ccc(C(=O)C=[OH+])cc1 | 800
amino: Cc1ccc(C(=O)C(N)=O)cc1 | Cc1ccc(C(=O)C(N)=[OH+])cc1 | 867